**Geometry of FC(F)[C@]12CCC[C@H]1CC[C@@H]1COCS[C@H]12, C12H18F2OS (calculated, gas phase, Å, at the energy minimum)**

Rotational constants (GHz): 0.774, 0.399, 0.333

34
FC(F)[C@]12CCC[C@H]1CC[C@@H]1COCS[C@H]12
S 0.6286 1.2835 2.1856
C 1.4638 -1.5548 1.0536
H 2.1543 2.9172 1.3309
H -0.0461 -3.4913 -0.6923
O 0.2705 3.6114 0.8921
H -1.2661 1.5722 0.0332
F 1.2274 -2.8882 1.2002
F 2.5745 -1.4461 0.2696
C -0.3115 1.0393 -1.8159
C 0.0153 -1.3446 -1.0142
H -2.6196 -2.3433 0.2718
H -0.9398 -0.7607 -2.8354
H -1.4652 -3.3359 1.1356
C 0.2824 -0.8261 0.4201
H -0.8130 -1.3606 2.2409
H 1.1749 3.5287 2.6929
H -0.9350 1.6916 -2.4310
C -1.5598 -2.4670 0.4890
C -0.7398 -2.6631 -0.8048
H 1.6623 0.7833 0.0911
H 1.2760 3.0181 -0.8066
C -0.8546 -0.3780 -1.8170
H -1.7127 -0.3781 1.1127
H 0.6941 1.0528 -2.2496
H 1.7148 -1.1571 2.0358
C 0.6371 0.6738 0.4634
H -1.3759 -2.8809 -1.6632
C 1.1498 2.9642 1.7652
C -0.2575 1.5701 -0.3900
C -1.0039 -1.2028 1.1792
C 0.2598 3.0032 -0.3872
H -0.3758 3.6302 -1.0097
H -1.8675 -0.3709 -1.4015
H 0.9580 -1.4901 -1.5445